Distorted molecules: calculated positions (Å) and forces (eV/Å, ±0.009); atoms in the order of the SMILES, hydrogens last

CO/C(CC#N)=N/Cc1ccc(C#N)cc1

Energy above the relaxed shape: 1.59 eV

atom x y z Fx Fy Fz
C1 2.40 -1.04 2.68 2.62 6.26 -2.36
O2 2.94 -1.11 1.25 -0.31 0.05 3.91
C3 1.97 -1.24 0.37 0.54 0.69 -2.07
C4 2.78 -1.24 -0.96 -1.19 1.07 -1.26
C5 2.49 0.01 -1.80 0.36 -2.46 1.64
N6 2.18 0.89 -2.46 -0.25 1.10 -0.72
N7 0.73 -1.22 0.59 1.08 -0.33 1.43
C8 -0.20 -1.32 -0.49 1.81 1.66 -1.53
C9 -1.11 -0.11 -0.47 -0.77 -2.61 1.38
C10 -1.95 -0.04 0.70 1.30 1.40 -0.49
C11 -2.71 1.12 0.79 -2.12 -1.32 0.59
C12 -2.92 2.01 -0.30 0.62 -0.57 1.32
C13 -3.85 3.11 -0.24 3.84 -4.72 -0.04
N14 -4.52 4.00 -0.16 -3.67 4.63 0.35
C15 -2.11 1.87 -1.38 1.45 -1.64 -1.73
C16 -1.21 0.73 -1.53 -1.78 2.34 2.08
H17 3.22 -0.86 3.37 0.17 -0.47 -0.44
H18 1.73 -0.13 2.72 0.67 -0.91 -0.10
H19 1.85 -1.82 2.81 -3.07 -4.95 1.13
H20 2.48 -2.09 -1.57 0.06 -0.04 -0.12
H21 3.85 -1.28 -0.79 -0.17 -0.06 0.27
H22 0.38 -1.31 -1.42 -0.49 -0.05 -0.32
H23 -0.66 -2.26 -0.44 -1.23 -1.10 0.19
H24 -1.78 -0.76 1.54 -0.44 1.03 -1.16
H25 -3.42 1.13 1.62 0.35 0.54 -0.03
H26 -2.17 2.56 -2.18 -0.10 0.50 -0.57
H27 -0.53 0.67 -2.32 0.73 -0.04 -1.36

C#CC/C=C\C=N\CC#N

Energy above the relaxed shape: 0.30 eV

atom x y z Fx Fy Fz
C1 -1.76 -3.73 1.15 0.57 3.50 -2.30
C2 -1.60 -2.72 0.45 -0.63 -2.86 1.75
C3 -1.46 -1.58 -0.44 1.36 -1.27 -0.65
C4 -0.04 -1.54 -1.00 -1.75 -2.24 -0.35
C5 0.83 -0.58 -0.83 1.17 1.66 0.23
C6 0.60 0.66 -0.12 0.27 0.42 0.80
N7 1.52 1.54 -0.03 -0.36 0.74 -0.23
C8 1.17 2.78 0.74 2.26 -1.47 0.04
C9 1.28 3.97 -0.09 -0.16 0.88 -0.74
N10 1.33 4.92 -0.74 0.01 -0.73 0.53
H11 -1.88 -4.51 1.82 -0.11 -0.88 0.64
H12 -1.70 -0.71 0.08 -0.37 1.41 0.66
H13 -2.13 -1.69 -1.27 -0.45 -0.03 -0.35
H14 0.26 -2.44 -1.56 -0.24 0.64 0.41
H15 1.81 -0.68 -1.25 0.42 0.02 -0.19
H16 -0.33 0.83 0.43 -0.19 -0.13 -0.30
H17 1.93 2.82 1.54 -0.38 0.24 -0.37
H18 0.23 2.69 1.21 -1.40 0.12 0.42